## Computed reaction enthalpies from bond strengths (isolated molecules, 298.15 K, bond dissociation enthalpies in kcal/mol, ±0.6 kcal/mol)

CC(=O)c1ccc(CN)c(C#N)c1 + hydrogen sulfide, S → NCS + CC(=O)c1cccc(C#N)c1: ΔH 5.7 kcal/mol
  broken: C-C in CC(=O)c1ccc(CN)c(C#N)c1 98.6, S-H in hydrogen sulfide, S 90.9
  formed: C-S in NCS 69.1, C-H in CC(=O)c1cccc(C#N)c1 114.7

CC(C)(C)c1cc(C=O)ccc1S + methane, C → neopentane, CC(C)(C)C + O=Cc1ccc(S)cc1: ΔH -0.7 kcal/mol
  broken: C-C in CC(C)(C)c1cc(C=O)ccc1S 95.1, C-H in methane, C 104.7
  formed: C-C in neopentane, CC(C)(C)C 87.6, C-H in O=Cc1ccc(S)cc1 112.9